# Conformers, computed (isolated molecules, atoms numbered as in the SMILES, hydrogens last, from a machine-learned potential, ±0.1 kcal/mol)

## N[C@]1(O)CNc2cccc(NCCO)c21

conformer,shape,ΔE (kcal/mol)
1,H16-N1-C2-O3 -78°; N1-C2-O3-H18 -32°; C9-C10-N11-C12 16°; C10-N11-C12-C13 174°; N11-C12-C13-O14 -58°; hydrogen bond N11-H···O3 2.19 Å,0.00
2,H16-N1-C2-O3 35°; N1-C2-O3-H18 155°; C9-C10-N11-C12 -47°; C10-N11-C12-C13 -68°; N11-C12-C13-O14 -60°; hydrogen bond O14-H···N1 2.05 Å,0.45
3,H16-N1-C2-O3 52°; N1-C2-O3-H18 74°; C9-C10-N11-C12 -20°; C10-N11-C12-C13 176°; N11-C12-C13-O14 -63°; hydrogen bond N11-H···N1 2.15 Å,0.84
4,H16-N1-C2-O3 -77°; N1-C2-O3-H18 -35°; C9-C10-N11-C12 16°; C10-N11-C12-C13 177°; N11-C12-C13-O14 -178°; hydrogen bond N11-H···O3 2.16 Å,1.73
5,H16-N1-C2-O3 58°; N1-C2-O3-H18 68°; C9-C10-N11-C12 -21°; C10-N11-C12-C13 -67°; N11-C12-C13-O14 -63°; hydrogen bond N11-H···N1 2.16 Å,1.97

## N[C@]1(OC#Cc2cccc(OC(F)(F)F)c2)N[C@H]2OC[C@H](C=O)[C@H]21

conformer,shape,ΔE (kcal/mol)
1,H25-N1-C2-O3 64°; N1-C2-O3-C4 -65°; C9-C10-O11-C12 90°; C10-O11-C12-F13 59°; C20-C21-C22-O23 134°,0.00
2,H25-N1-C2-O3 -56°; N1-C2-O3-C4 -70°; C9-C10-O11-C12 178°; C10-O11-C12-F13 -179°; C20-C21-C22-O23 -125°,0.57
3,H25-N1-C2-O3 68°; N1-C2-O3-C4 54°; C9-C10-O11-C12 -176°; C10-O11-C12-F13 -63°; C20-C21-C22-O23 -124°,0.71
4,H25-N1-C2-O3 78°; N1-C2-O3-C4 -70°; C9-C10-O11-C12 -6°; C10-O11-C12-F13 64°; C20-C21-C22-O23 -124°,1.33
5,H25-N1-C2-O3 56°; N1-C2-O3-C4 67°; C9-C10-O11-C12 4°; C10-O11-C12-F13 178°; C20-C21-C22-O23 -114°,2.06

## N[C@]1(OC#Cc2cccc(OC(F)(F)F)c2)N[C@H]2OC[C@H](C=O)[C@@H]21

conformer,shape,ΔE (kcal/mol)
1,H25-N1-C2-O3 -83°; N1-C2-O3-C4 66°; C9-C10-O11-C12 -89°; C10-O11-C12-F13 -59°; C20-C21-C22-O23 -145°; hydrogen bond N1-H···O23 2.27 Å,0.00
2,H25-N1-C2-O3 -59°; N1-C2-O3-C4 180°; C9-C10-O11-C12 -172°; C10-O11-C12-F13 57°; C20-C21-C22-O23 -6°,0.15
3,H25-N1-C2-O3 -60°; N1-C2-O3-C4 65°; C9-C10-O11-C12 -90°; C10-O11-C12-F13 61°; C20-C21-C22-O23 -7°,0.37
4,H25-N1-C2-O3 -82°; N1-C2-O3-C4 65°; C9-C10-O11-C12 169°; C10-O11-C12-F13 -175°; C20-C21-C22-O23 -145°; hydrogen bond N1-H···O23 2.27 Å,0.47
5,H25-N1-C2-O3 -60°; N1-C2-O3-C4 65°; C9-C10-O11-C12 177°; C10-O11-C12-F13 62°; C20-C21-C22-O23 -7°,0.73

## N[C@]1(OC#Cc2cccc(OC(F)(F)F)c2)N[C@@H]2OC[C@H](C=O)[C@H]21

conformer,shape,ΔE (kcal/mol)
1,H25-N1-C2-O3 -66°; N1-C2-O3-C4 74°; C9-C10-O11-C12 -6°; C10-O11-C12-F13 -58°; C20-C21-C22-O23 -124°,0.00
2,H25-N1-C2-O3 177°; N1-C2-O3-C4 71°; C9-C10-O11-C12 -175°; C10-O11-C12-F13 -64°; C20-C21-C22-O23 -15°,0.40
3,H25-N1-C2-O3 173°; N1-C2-O3-C4 -68°; C9-C10-O11-C12 -176°; C10-O11-C12-F13 59°; C20-C21-C22-O23 -118°,0.47
4,H25-N1-C2-O3 57°; N1-C2-O3-C4 73°; C9-C10-O11-C12 174°; C10-O11-C12-F13 -58°; C20-C21-C22-O23 -13°,0.62
5,H25-N1-C2-O3 69°; N1-C2-O3-C4 63°; C9-C10-O11-C12 3°; C10-O11-C12-F13 -62°; C20-C21-C22-O23 -4°,0.71

## N[C@]1(OC(F)(F)F)OCCC[C@]1(Br)C(F)F

conformer,shape,ΔE (kcal/mol)
1,H17-N1-C2-O3 -60°; N1-C2-O3-C4 -82°; C2-O3-C4-F5 44°; C11-C12-C14-F15 -63°; N1 on C2 axial; O3 on C2 equatorial; Br13 on C12 axial; C14 on C12 equatorial,0.00
2,H17-N1-C2-O3 -61°; N1-C2-O3-C4 -82°; C2-O3-C4-F5 161°; C11-C12-C14-F15 -175°; N1 on C2 axial; O3 on C2 equatorial; Br13 on C12 axial; C14 on C12 equatorial,1.61
3,H17-N1-C2-O3 -43°; N1-C2-O3-C4 -82°; C2-O3-C4-F5 162°; C11-C12-C14-F15 61°; N1 on C2 axial; O3 on C2 equatorial; Br13 on C12 axial; C14 on C12 equatorial,2.56
4,H17-N1-C2-O3 59°; N1-C2-O3-C4 -86°; C2-O3-C4-F5 -79°; C11-C12-C14-F15 54°; N1 on C2 axial; O3 on C2 equatorial; Br13 on C12 axial; C14 on C12 equatorial,4.97

## N[C@]1(OCBr)C[C@@H](C(F)F)[C@H]1C(=O)Cl

conformer,shape,ΔE (kcal/mol)
1,H15-N1-C2-O3 67°; N1-C2-O3-C4 -93°; C2-O3-C4-Br5 72°; C6-C7-C8-F9 -75°; C7-C11-C12-O13 20°,0.00
2,H15-N1-C2-O3 -52°; N1-C2-O3-C4 -97°; C2-O3-C4-Br5 63°; C6-C7-C8-F9 46°; C7-C11-C12-O13 -11°,1.17
3,H15-N1-C2-O3 -66°; N1-C2-O3-C4 -61°; C2-O3-C4-Br5 -99°; C6-C7-C8-F9 -175°; C7-C11-C12-O13 2°,1.51
4,H15-N1-C2-O3 57°; N1-C2-O3-C4 67°; C2-O3-C4-Br5 -89°; C6-C7-C8-F9 -68°; C7-C11-C12-O13 98°,2.71
5,H15-N1-C2-O3 64°; N1-C2-O3-C4 -114°; C2-O3-C4-Br5 67°; C6-C7-C8-F9 53°; C7-C11-C12-O13 73°,2.78